Bond dissociation enthalpy by substituent, computed (gas phase, 298.15 K, ±0.5 kcal/mol)

| substituent | molecule | product | bond dissociation enthalpy (kcal/mol) |
| --- | --- | --- | --- |
| 4-chlorophenyl | C=CN(C)Cc1ccc(Cl)cc1 | C=[C]N(C)Cc1ccc(Cl)cc1 + [H] | 106.7 |
| 4-methylphenyl | C=CN(C)Cc1ccc(C)cc1 | C=[C]N(C)Cc1ccc(C)cc1 + [H] | 106.8 |
| aminomethyl | C=CN(C)CCN | C=[C]N(C)CCN + [H] | 106.8 |
| hydroxymethyl | C=CN(C)CCO | C=[C]N(C)CCO + [H] | 106.8 |
| cyclobutyl | C=CN(C)CC1CCC1 | C=[C]N(C)CC1CCC1 + [H] | 106.8 |
| methyl | C=CN(C)CC | C=[C]N(C)CC + [H] | 106.9 |
| cyclopropyl | C=CN(C)CC1CC1 | C=[C]N(C)CC1CC1 + [H] | 106.9 |
| vinyl | C=CCN(C)C=C | C=[C]N(C)CC=C + [H] | 107.0 |
| 4-(trifluoromethyl)phenyl | C=CN(C)Cc1ccc(C(F)(F)F)cc1 | C=[C]N(C)Cc1ccc(C(F)(F)F)cc1 + [H] | 107.0 |
| carboxy | C=CN(C)CC(=O)O | C=[C]N(C)CC(=O)O + [H] | 107.1 |
| 4-nitrophenyl | C=CN(C)Cc1ccc([N+](=O)[O-])cc1 | C=[C]N(C)Cc1ccc([N+](=O)[O-])cc1 + [H] | 107.1 |
| dimethylamino | C=CN(C)CN(C)C | C=[C]N(C)CN(C)C + [H] | 107.1 |
| chloromethyl | C=CN(C)CCCl | C=[C]N(C)CCCl + [H] | 107.1 |
| 2-furyl | C=CN(C)Cc1ccco1 | C=[C]N(C)Cc1ccco1 + [H] | 107.1 |
| acetyl | C=CN(C)CC(C)=O | C=[C]N(C)CC(C)=O + [H] | 107.2 |
| propynyl | C=CN(C)CC#CC | C=[C]N(C)CC#CC + [H] | 107.3 |
| hydroxy | C=CN(C)CO | C=[C]N(C)CO + [H] | 107.3 |
| propargyl | C#CCCN(C)C=C | C#CCCN(C)[C]=C + [H] | 107.3 |
| ethynyl | C#CCN(C)C=C | C#CCN(C)[C]=C + [H] | 107.4 |
| fluoro | C=CN(C)CF | C=[C]N(C)CF + [H] | 109.1 |

| substituent | molecule | product | bond dissociation enthalpy (kcal/mol) |
| --- | --- | --- | --- |
| formyl | C=CCNS(=O)(=O)c1cccc(C=O)c1 | C=CC[N]S(=O)(=O)c1cccc(C=O)c1 + [H] | 101.0 |
| aminomethyl | C=CCNS(=O)(=O)c1cccc(CN)c1 | C=CC[N]S(=O)(=O)c1cccc(CN)c1 + [H] | 101.4 |
| methoxycarbonyl | C=CCNS(=O)(=O)c1cccc(C(=O)OC)c1 | C=CC[N]S(=O)(=O)c1cccc(C(=O)OC)c1 + [H] | 101.5 |
| tert-butyl | C=CCNS(=O)(=O)c1cccc(C(C)(C)C)c1 | C=CC[N]S(=O)(=O)c1cccc(C(C)(C)C)c1 + [H] | 101.5 |
| methyl | C=CCNS(=O)(=O)c1cccc(C)c1 | C=CC[N]S(=O)(=O)c1cccc(C)c1 + [H] | 101.5 |
| cyclopropyl | C=CCNS(=O)(=O)c1cccc(C2CC2)c1 | C=CC[N]S(=O)(=O)c1cccc(C2CC2)c1 + [H] | 101.7 |
| H | C=CCNS(=O)(=O)c1ccccc1 | C=CC[N]S(=O)(=O)c1ccccc1 + [H] | 101.7 |
| chloro | C=CCNS(=O)(=O)c1cccc(Cl)c1 | C=CC[N]S(=O)(=O)c1cccc(Cl)c1 + [H] | 101.8 |
| dimethylamino | C=CCNS(=O)(=O)c1cccc(N(C)C)c1 | C=CC[N]S(=O)(=O)c1cccc(N(C)C)c1 + [H] | 101.8 |
| mercapto | C=CCNS(=O)(=O)c1cccc(S)c1 | C=CC[N]S(=O)(=O)c1cccc(S)c1 + [H] | 101.8 |
| trifluoromethyl | C=CCNS(=O)(=O)c1cccc(C(F)(F)F)c1 | C=CC[N]S(=O)(=O)c1cccc(C(F)(F)F)c1 + [H] | 101.8 |
| methylsulfonyl | C=CCNS(=O)(=O)c1cccc(S(C)(=O)=O)c1 | C=CC[N]S(=O)(=O)c1cccc(S(C)(=O)=O)c1 + [H] | 101.9 |
| cyano | C=CCNS(=O)(=O)c1cccc(C#N)c1 | C=CC[N]S(=O)(=O)c1cccc(C#N)c1 + [H] | 101.9 |
| acetoxy | C=CCNS(=O)(=O)c1cccc(OC(C)=O)c1 | C=CC[N]S(=O)(=O)c1cccc(OC(C)=O)c1 + [H] | 102.5 |
| carbamoyl | C=CCNS(=O)(=O)c1cccc(C(N)=O)c1 | C=CC[N]S(=O)(=O)c1cccc(C(N)=O)c1 + [H] | 103.4 |
| hydroxy | C=CCNS(=O)(=O)c1cccc(O)c1 | C=CC[N]S(=O)(=O)c1cccc(O)c1 + [H] | 103.4 |
| methylthio | C=CCNS(=O)(=O)c1cccc(SC)c1 | C=CC[N]S(=O)(=O)c1cccc(SC)c1 + [H] | 103.6 |
| ethyl | C=CCNS(=O)(=O)c1cccc(CC)c1 | C=CC[N]S(=O)(=O)c1cccc(CC)c1 + [H] | 103.8 |
| acetyl | C=CCNS(=O)(=O)c1cccc(C(C)=O)c1 | C=CC[N]S(=O)(=O)c1cccc(C(C)=O)c1 + [H] | 103.8 |
| ethynyl | C#Cc1cccc(S(=O)(=O)NCC=C)c1 | C#Cc1cccc(S(=O)(=O)[N]CC=C)c1 + [H] | 103.9 |

| substituent | molecule | product | bond dissociation enthalpy (kcal/mol) |
| --- | --- | --- | --- |
| phenyl | S=C(NS)Nc1ccccc1 | S=[C]Nc1ccccc1 + [NH]S | 72.4 |
| methoxymethyl | COCNC(=S)NS | COCN[C]=S + [NH]S | 75.3 |
| aminomethyl | NCNC(=S)NS | NCN[C]=S + [NH]S | 75.7 |
| propynyl | CC#CNC(=S)NS | CC#CN[C]=S + [NH]S | 76.1 |
| H | NC(=S)NS | N[C]=S + [NH]S | 76.2 |
| silyl | [SiH3]NC(=S)NS | [SiH3]N[C]=S + [NH]S | 78.4 |